A distorted molecule: computed positions (Å) and forces (kcal/mol/Å, ±0.2); atoms in the order of the SMILES, hydrogens last

CC#C/C=N\CC(C)=O

Energy above the relaxed shape: 107.3 kcal/mol

18
positions, forces
C 0.527 2.507 2.861 -50.0 113.9 60.2
C 0.191 1.985 1.671 -9.0 -32.9 -172.2
C 0.003 1.761 0.463 12.3 -15.7 56.5
C -0.378 1.186 -0.785 -54.7 69.8 -60.8
N -0.285 0.027 -1.295 37.9 11.9 -24.6
C 0.562 -0.923 -0.652 4.0 64.1 144.5
C 0.013 -2.242 -0.755 -5.6 -58.5 -7.2
C -0.704 -2.420 -2.102 -280.9 -169.6 382.3
O 0.171 -3.096 0.119 -11.1 21.9 -33.6
H 0.608 1.802 3.559 25.8 -62.7 68.5
H 1.212 3.339 2.951 17.6 -8.9 -10.9
H -0.414 3.036 3.200 13.1 -7.8 -1.0
H -0.974 1.962 -1.522 28.9 -41.8 47.3
H 0.391 -0.548 0.642 23.5 -36.6 -73.1
H 1.683 -0.947 -0.740 -26.1 13.6 -13.3
H -1.055 -3.611 -2.047 23.2 66.2 -9.4
H -0.243 -2.306 -2.792 228.9 72.1 -344.0
H -1.688 -1.909 -2.039 22.2 0.9 -9.4

Bond to hydrogen, length, relaxed length, force on H away from its neighbour:
C1–H10 0.995 1.087 94.5
C1–H11 1.081 1.088 3.4
C1–H12 1.131 1.088 -14.8
C4–H13 1.225 1.085 -69.0
C6–H14 1.358 1.091 -82.7
C6–H15 1.125 1.095 -25.3
C8–H16 1.243 1.086 -70.4
C8–H17 0.838 1.088 419.2
C8–H18 1.111 1.090 -19.8